Heats of reaction (calculated, gas phase, 298.15 K, from a machine-learned potential, ±2 kJ/mol)

reaction                                                                                        type                                             ΔH (kJ/mol)
[C-]#[N+]CC#C + hydrogen, [H][H] -> [C-]#[N+]CC=C                                               hydrogenation of the C#C bond to C=C             -190
[C-]#[N+]CC#C + methane, C -> propyne, C#CC + methyl isocyanide, [C-]#[N+]C                     exchange of groups with methane                  -13
CC(=S)c1ccc(Cl)cc1 + chlorine, ClCl -> CC(=S)c1ccc(Cl)cc1Cl + hydrogen chloride, Cl             chlorination of the aromatic ring                -102
CC(=S)c1ccc(Cl)cc1 + nitric acid, O[N+](=O)[O-] -> CC(=S)c1ccc(Cl)c([N+](=O)[O-])c1 + water, O  nitration of the aromatic ring with nitric acid  -95